# Computed conformers of C#C[C@H](C=C)N/C=C\Br (isolated molecules, atoms numbered as in the SMILES, hydrogens last, machine-learned potential, ±0.1 kcal/mol)

conformer,shape,energy above the lowest (kcal/mol)
1,C2-C3-C4-C5 0°; C2-C3-N6-C7 -67°; C3-N6-C7-C8 150°,0.00
2,C2-C3-C4-C5 1°; C2-C3-N6-C7 61°; C3-N6-C7-C8 -152°,0.12
3,C2-C3-C4-C5 -129°; C2-C3-N6-C7 54°; C3-N6-C7-C8 151°,0.76
4,C2-C3-C4-C5 -136°; C2-C3-N6-C7 -70°; C3-N6-C7-C8 150°,0.77
5,C2-C3-C4-C5 121°; C2-C3-N6-C7 -54°; C3-N6-C7-C8 -150°,0.95